## Isomers of C4H8F3NOS (calculated, gas phase, 298.15 K, ±1.9 kJ/mol)

isomer	enthalpy above the lowest of these (kJ/mol)
NC[C@H](S)COC(F)(F)F	0
NC[C@H](CS)OC(F)(F)F	1
NCCSCOC(F)(F)F	23